## Conformers, calculated (gas phase, atoms numbered as in the SMILES, hydrogens last, from a machine-learned potential, ±0.4 kJ/mol)

### CCO[C@H]1CCC[C@H]1C[C@@H]1CC[C@](Cl)([Si](C)(C)CC#N)[C@H](SC)C1

conformer	shape	energy above the lowest (kJ/mol)
1	C1-C2-O3-C4 175°; C2-O3-C4-C5 78°; C7-C8-C9-C10 -60°; C8-C9-C10-C11 -62°; C12-C13-Si15-C16 -82°; C9 on C10 equatorial; Cl14 on C13 equatorial; Si15 on C13 axial; S22 on C21 equatorial	0.00
2	C1-C2-O3-C4 178°; C2-O3-C4-C5 69°; C7-C8-C9-C10 -158°; C8-C9-C10-C11 -162°; C12-C13-Si15-C16 -88°; C9 on C10 equatorial; Cl14 on C13 equatorial; Si15 on C13 axial; S22 on C21 equatorial	10.30
3	C1-C2-O3-C4 179°; C2-O3-C4-C5 81°; C7-C8-C9-C10 176°; C8-C9-C10-C11 180°; C12-C13-Si15-C16 -76°	14.11
4	C1-C2-O3-C4 176°; C2-O3-C4-C5 142°; C7-C8-C9-C10 -58°; C8-C9-C10-C11 -69°; C12-C13-Si15-C16 161°	26.22
5	C1-C2-O3-C4 -72°; C2-O3-C4-C5 93°; C7-C8-C9-C10 -61°; C8-C9-C10-C11 -57°; C12-C13-Si15-C16 156°; C9 on C10 equatorial; Cl14 on C13 equatorial; Si15 on C13 axial; S22 on C21 equatorial	26.76

### CCO[C@H]1CCC[C@H]1C[C@@H]1CC[C@@](Cl)([Si](C)(C)CC#N)[C@H](SC)C1

conformer	shape	energy above the lowest (kJ/mol)
1	C1-C2-O3-C4 174°; C2-O3-C4-C5 80°; C7-C8-C9-C10 -180°; C8-C9-C10-C11 47°; C12-C13-Si15-C16 82°; C9 on C10 equatorial; Cl14 on C13 axial; Si15 on C13 equatorial; S22 on C21 equatorial	0.00
2	C1-C2-O3-C4 -175°; C2-O3-C4-C5 175°; C7-C8-C9-C10 -98°; C8-C9-C10-C11 -176°; C12-C13-Si15-C16 -150°; C9 on C10 equatorial; Cl14 on C13 axial; Si15 on C13 equatorial; S22 on C21 equatorial	1.77
3	C1-C2-O3-C4 -71°; C2-O3-C4-C5 106°; C7-C8-C9-C10 -60°; C8-C9-C10-C11 -62°; C12-C13-Si15-C16 -27°; C9 on C10 equatorial; Cl14 on C13 axial; Si15 on C13 equatorial; S22 on C21 equatorial	2.79
4	C1-C2-O3-C4 179°; C2-O3-C4-C5 81°; C7-C8-C9-C10 -70°; C8-C9-C10-C11 -156°; C12-C13-Si15-C16 86°; C9 on C10 equatorial; Cl14 on C13 axial; Si15 on C13 equatorial; S22 on C21 equatorial	2.82
5	C1-C2-O3-C4 178°; C2-O3-C4-C5 79°; C7-C8-C9-C10 -73°; C8-C9-C10-C11 -161°; C12-C13-Si15-C16 -29°; C9 on C10 equatorial; Cl14 on C13 axial; Si15 on C13 equatorial; S22 on C21 equatorial	3.20

### CCO[C@H]1CCC[C@@H]1C[C@H]1CC[C@](Cl)([Si](C)(C)CC#N)[C@H](SC)C1

conformer	shape	energy above the lowest (kJ/mol)
1	C1-C2-O3-C4 -179°; C2-O3-C4-C5 79°; C7-C8-C9-C10 149°; C8-C9-C10-C11 60°; C12-C13-Si15-C16 72°; C9 on C10 equatorial; Cl14 on C13 axial; Si15 on C13 equatorial; S22 on C21 axial	0.00
2	C1-C2-O3-C4 177°; C2-O3-C4-C5 79°; C7-C8-C9-C10 98°; C8-C9-C10-C11 176°; C12-C13-Si15-C16 60°; C9 on C10 equatorial; Cl14 on C13 axial; Si15 on C13 equatorial; S22 on C21 axial	1.19
3	C1-C2-O3-C4 -176°; C2-O3-C4-C5 173°; C7-C8-C9-C10 -42°; C8-C9-C10-C11 177°; C12-C13-Si15-C16 -46°; C9 on C10 equatorial; Cl14 on C13 axial; Si15 on C13 equatorial; S22 on C21 axial	1.70
4	C1-C2-O3-C4 -83°; C2-O3-C4-C5 164°; C7-C8-C9-C10 64°; C8-C9-C10-C11 61°; C12-C13-Si15-C16 -44°; C9 on C10 equatorial; Cl14 on C13 axial; Si15 on C13 equatorial; S22 on C21 axial	2.74
5	C1-C2-O3-C4 84°; C2-O3-C4-C5 83°; C7-C8-C9-C10 80°; C8-C9-C10-C11 174°; C12-C13-Si15-C16 71°; C9 on C10 equatorial; Cl14 on C13 axial; Si15 on C13 equatorial; S22 on C21 axial	5.65

### OCC/C=N/CCl

conformer	shape	energy above the lowest (kJ/mol)
1	H8-O1-C2-C3 -65°; O1-C2-C3-C4 64°; C2-C3-C4-N5 -5°; C4-N5-C6-Cl7 116°; hydrogen bond O1-H···N5 2.17 Å	0.00
2	H8-O1-C2-C3 -66°; O1-C2-C3-C4 63°; C2-C3-C4-N5 -8°; C4-N5-C6-Cl7 -115°; hydrogen bond O1-H···N5 2.15 Å	0.41
3	H8-O1-C2-C3 -180°; O1-C2-C3-C4 -179°; C2-C3-C4-N5 0°; C4-N5-C6-Cl7 -116°	11.73
4	H8-O1-C2-C3 176°; O1-C2-C3-C4 -64°; C2-C3-C4-N5 -117°; C4-N5-C6-Cl7 -114°	12.19

15
OCC/C=N/CCl conformer 1, 0.00 kJ/mol
O -0.9086 -1.8110 1.0011
C 0.1280 -1.0774 1.6162
C 1.1860 -0.6297 0.6217
C 0.6704 0.3159 -0.4130
N -0.5620 0.6215 -0.4885
C -0.9256 1.5550 -1.5198
Cl -2.0077 0.7596 -2.6918
H -1.3530 -1.1908 0.4131
H 0.5809 -1.7361 2.3544
H -0.2703 -0.2045 2.1411
H 2.0172 -0.1469 1.1437
H 1.6067 -1.4988 0.1086
H 1.3991 0.7364 -1.1154
H -0.0712 1.9322 -2.0839
H -1.4898 2.3746 -1.0875

15
OCC/C=N/CCl conformer 2, 0.41 kJ/mol
O -0.9051 1.7699 1.1366
C -0.3291 1.9098 -0.1449
C 0.9445 1.0950 -0.2987
C 0.7318 -0.3791 -0.1807
N -0.3857 -0.8727 0.1747
C -0.4540 -2.3077 0.2468
Cl -1.6085 -2.9122 -0.9693
H -1.1788 0.8477 1.1917
H -0.1001 2.9661 -0.2708
H -1.0398 1.6220 -0.9247
H 1.6752 1.3969 0.4568
H 1.4044 1.2965 -1.2703
H 1.5855 -1.0277 -0.4086
H 0.5007 -2.7966 0.0463
H -0.8409 -2.6078 1.2149

15
OCC/C=N/CCl conformer 3, 11.73 kJ/mol
O -2.7151 -0.4407 1.3411
C -1.4456 0.0705 0.9543
C -0.9566 -0.8063 -0.1743
C 0.3833 -0.4182 -0.6987
N 1.0350 0.5649 -0.2249
C 2.3090 0.8251 -0.8377
Cl 3.6115 0.5823 0.3571
H -3.0512 0.1000 2.0567
H -0.7361 0.0419 1.7828
H -1.5217 1.1058 0.6173
H -1.6782 -0.7878 -0.9949
H -0.9149 -1.8458 0.1612
H 0.7866 -1.0242 -1.5187
H 2.5313 0.1674 -1.6803
H 2.3628 1.8653 -1.1410

15
OCC/C=N/CCl conformer 4, 12.19 kJ/mol
O 2.1822 -1.0879 0.2585
C 1.8981 0.0743 -0.5102
C 0.8905 0.8998 0.2687
C -0.4014 0.1703 0.4320
N -1.4791 0.6184 -0.0737
C -2.6483 -0.1923 0.1410
Cl -3.2125 -0.8492 -1.4206
H 2.7737 -1.6497 -0.2433
H 1.4807 -0.1972 -1.4834
H 2.8041 0.6621 -0.6741
H 1.3140 1.1133 1.2522
H 0.7015 1.8396 -0.2466
H -0.3731 -0.7753 0.9819
H -3.4566 0.4225 0.5226
H -2.4736 -1.0486 0.7949